**Proton affinities, calculated (isolated molecules, 298.15 K, from a machine-learned potential, ±0.03 eV)**

C=CC(OC(=O)Cc1ccc(F)cc1)C(F)(F)F:

ion formed	atom	proton affinity (eV)
C=CC(OC(=[OH+])Cc1ccc(F)cc1)C(F)(F)F	O	8.576

C=CC(OC(=O)Cc1ccco1)C(=C)C:

ion formed	atom	proton affinity (eV)
C=CC(OC(=[OH+])Cc1ccco1)C(=C)C	O	9.080
C=CC([OH+]C(=O)Cc1ccco1)C(=C)C	O	8.333

C=CC(OC(=O)Cc1ccco1)P(C)C:

ion formed	atom	proton affinity (eV)
C=CC(OC(=O)Cc1ccco1)[PH+](C)C	P	9.923
C=CC(OC(=[OH+])Cc1ccco1)P(C)C	O	9.037
C=CC([OH+]C(=O)Cc1ccco1)P(C)C	O	8.305

C=CC(OC(C)=O)C(=C)C:

ion formed	atom	proton affinity (eV)
C=CC(OC(C)=[OH+])C(=C)C	O	8.850
C=CC([OH+]C(C)=O)C(=C)C	O	8.035